# Vibrations (computed, gas phase, harmonic)

## CC#CC[C@@](O)(C#N)CC#N, C8H8N2O

Vibrational wavenumbers, cm⁻¹: 18, 47, 58, 76, 117, 162, 193, 222, 265, 306, 362, 374, 379, 392, 438, 462, 489, 599, 654, 723, 791, 883, 938, 962, 1055, 1060, 1086, 1109, 1143, 1176, 1242, 1308, 1335, 1348, 1408, 1422, 1474, 1476, 1491, 1491, 2288, 2306, 2320, 3053, 3054, 3081, 3107, 3132, 3132, 3136, 3757
Zero-point energy: 89.9 kcal/mol
Entropy at 298.15 K (vibrations below 60 cm^-1 counted as 60): 461.8 J/(mol K)
Rotational constants (GHz): 1.930, 0.611, 0.592

## COC(=O)C[Si@@](C)(C[N+](=O)[O-])[C@]1(N)CC[C@@H](Br)CN1, C10H20BrN3O4Si

Vibrational wavenumbers, cm⁻¹: 28, 36, 53, 55, 71, 87, 93, 107, 120, 137, 156, 160, 167, 173, 177, 206, 219, 231, 240, 265, 300, 304, 320, 337, 372, 427, 433, 440, 480, 482, 492, 570, 598, 683, 705, 715, 726, 741, 745, 763, 770, 804, 826, 833, 847, 875, 888, 900, 929, 945, 951, 976, 1011, 1036, 1046, 1097, 1112, 1131, 1145, 1173, 1180, 1186, 1194, 1199, 1213, 1220, 1224, 1258, 1293, 1298, 1310, 1324, 1337, 1376, 1382, 1394, 1406, 1448, 1453, 1462, 1464, 1478, 1484, 1496, 1498, 1508, 1517, 1548, 1588, 1652, 1776, 2977, 3032, 3035, 3043, 3062, 3067, 3088, 3092, 3096, 3103, 3114, 3118, 3124, 3130, 3154, 3172, 3180, 3465, 3487, 3552
Zero-point energy: 198.7 kcal/mol
Entropy at 298.15 K (vibrations below 60 cm^-1 counted as 60): 652.1 J/(mol K)
Rotational constants (GHz): 0.384, 0.154, 0.128

## CC(=O)CCc1cc(CSc2nnno2)c(CN)c(O)c1/C=N/O, C14H17N5O4S

Vibrational wavenumbers, cm⁻¹: 13, 16, 27, 30, 36, 49, 74, 82, 83, 90, 99, 109, 122, 158, 170, 182, 213, 224, 248, 251, 275, 306, 314, 343, 369, 375, 387, 400, 420, 432, 457, 474, 511, 553, 577, 581, 605, 619, 628, 658, 668, 675, 725, 726, 744, 753, 766, 802, 854, 859, 887, 905, 917, 938, 949, 972, 976, 976, 1019, 1023, 1052, 1063, 1077, 1090, 1094, 1110, 1142, 1182, 1187, 1192, 1253, 1258, 1264, 1300, 1304, 1306, 1314, 1331, 1363, 1377, 1392, 1400, 1406, 1425, 1443, 1449, 1460, 1466, 1475, 1476, 1478, 1486, 1511, 1512, 1552, 1612, 1654, 1664, 1680, 1775, 3026, 3045, 3062, 3071, 3075, 3092, 3113, 3115, 3119, 3152, 3152, 3165, 3169, 3462, 3499, 3585, 3834
Zero-point energy: 197.3 kcal/mol
Entropy at 298.15 K (vibrations below 60 cm^-1 counted as 60): 701.3 J/(mol K)
Rotational constants (GHz): 0.288, 0.107, 0.083

## CC(=O)CCc1cc(CSc2nnno2)c(CN)c(O)c1/C=N\O, C14H17N5O4S

Vibrational wavenumbers, cm⁻¹: 7, 16, 22, 32, 42, 51, 69, 72, 79, 93, 105, 110, 127, 165, 178, 184, 217, 246, 263, 273, 293, 306, 330, 342, 361, 379, 405, 425, 447, 467, 475, 498, 504, 546, 572, 603, 612, 638, 645, 661, 673, 682, 722, 727, 744, 773, 824, 834, 849, 865, 889, 897, 904, 909, 932, 948, 961, 975, 1001, 1026, 1047, 1067, 1068, 1078, 1086, 1112, 1172, 1178, 1183, 1191, 1249, 1256, 1271, 1296, 1299, 1304, 1315, 1332, 1337, 1362, 1380, 1390, 1405, 1420, 1426, 1427, 1458, 1460, 1475, 1481, 1484, 1487, 1502, 1513, 1552, 1622, 1653, 1663, 1698, 1774, 3020, 3034, 3043, 3056, 3071, 3079, 3080, 3114, 3137, 3157, 3162, 3172, 3180, 3426, 3496, 3586, 3838
Zero-point energy: 197.5 kcal/mol
Entropy at 298.15 K (vibrations below 60 cm^-1 counted as 60): 693.0 J/(mol K)
Rotational constants (GHz): 0.247, 0.192, 0.124

## c1noc2c1CCNCN2, C6H9N3O

Vibrational wavenumbers, cm⁻¹: 92, 162, 243, 286, 338, 366, 390, 476, 525, 594, 631, 682, 708, 725, 769, 868, 902, 905, 942, 947, 995, 1018, 1064, 1134, 1178, 1188, 1234, 1242, 1271, 1297, 1343, 1364, 1388, 1399, 1434, 1483, 1488, 1490, 1507, 1517, 1572, 1696, 3010, 3018, 3041, 3069, 3091, 3100, 3234, 3542, 3581
Zero-point energy: 99.4 kcal/mol
Entropy at 298.15 K (vibrations below 60 cm^-1 counted as 60): 365.3 J/(mol K)
Rotational constants (GHz): 2.637, 1.208, 0.866

## C=C(C(=O)OC)[C@@H](O)c1cc(/C=N/OC)nc(OC(F)(F)F)c1, C13H13F3N2O5

Vibrational wavenumbers, cm⁻¹: 11, 20, 33, 38, 58, 60, 74, 84, 108, 122, 139, 157, 164, 169, 181, 191, 202, 232, 263, 283, 301, 326, 328, 360, 389, 400, 417, 442, 493, 515, 533, 574, 577, 605, 621, 627, 661, 667, 687, 703, 750, 757, 805, 840, 849, 885, 909, 914, 948, 965, 966, 982, 1008, 1017, 1028, 1052, 1106, 1117, 1158, 1184, 1185, 1201, 1215, 1224, 1234, 1242, 1248, 1272, 1278, 1296, 1308, 1334, 1384, 1396, 1435, 1448, 1463, 1468, 1486, 1486, 1492, 1497, 1508, 1516, 1617, 1644, 1666, 1683, 1756, 3042, 3064, 3070, 3120, 3154, 3156, 3156, 3160, 3187, 3212, 3238, 3256, 3736
Zero-point energy: 163.8 kcal/mol
Entropy at 298.15 K (vibrations below 60 cm^-1 counted as 60): 665.3 J/(mol K)
Rotational constants (GHz): 0.259, 0.163, 0.117